Proton affinities of CS(=O)C=COP(=O)(O)O, computed (gas phase, 298.15 K, from a machine-learned potential, ±0.5 kcal/mol)

| ion formed | atom | proton affinity (kcal/mol) |
| --- | --- | --- |
| CS(=[OH+])C=COP(=O)(O)O | O | 215.5 |
| CS(=O)C=COP(O)(O)=[OH+] | O | 211.9 |